# Electron affinities of radicals, computed (gas phase, 298.15 K, machine-learned potential, ±2 kJ/mol)

radical: anion | electron affinity (kJ/mol)
- [CH2]S(=O)(=O)c1cnc(OC)cn1: [CH2-]S(=O)(=O)c1cnc(OC)cn1 | 240
- [CH2]S(=O)(=O)c1cnc(C(=O)O)cn1: [CH2-]S(=O)(=O)c1cnc(C(=O)O)cn1 | 297
- CS(=O)(=O)c1cnc(C([O])=O)cn1: CS(=O)(=O)c1cnc(C(=O)[O-])cn1 | 411
- [CH2]S(=O)(=O)c1cnc(C(F)(F)F)cn1: [CH2-]S(=O)(=O)c1cnc(C(F)(F)F)cn1 | 287
- [CH2]S(=O)(=O)c1cnc(Cl)cn1: [CH2-]S(=O)(=O)c1cnc(Cl)cn1 | 271